Relaxed molecules, calculated positions (Å). Atoms in no particular order

atom	x (Å)	y (Å)	z (Å)
H1	2.02	-0.32	-1.89
C2	-0.59	1.77	0.13
H3	1.45	1.37	-0.41
C4	0.35	-0.45	-0.56
C5	0.93	-2.15	-2.18
H6	-1.37	-0.87	0.65
C7	-0.07	2.28	2.47
H8	-1.84	2.99	1.31
O9	1.22	1.82	2.12
C10	0.62	0.87	0.10
C11	-0.73	-1.23	-0.14
C12	-0.94	2.38	1.26
O13	1.02	0.55	1.43
H14	0.11	3.26	2.91
C15	-0.97	-2.46	-0.73
H16	1.58	-2.50	-2.97
H17	-0.51	1.63	3.23
H18	-1.16	1.87	-0.78
C19	-0.14	-2.92	-1.76
H20	-0.33	-3.88	-2.22
C21	1.18	-0.92	-1.57
H22	-1.81	-3.07	-0.40

SMILES: C1=C[C@H](c2ccccc2)OOC1


atom	x (Å)	y (Å)	z (Å)
H1	-1.04	0.20	2.84
O2	-1.27	0.76	-2.66
H3	-2.30	-1.02	-0.33
H4	-0.04	1.47	2.14
C5	-1.42	1.10	-1.51
C6	1.96	0.07	-0.55
H7	-2.31	1.66	-1.18
H8	-0.97	-1.75	0.60
N9	-1.18	0.38	0.77
H10	2.57	-1.75	-1.58
C11	2.97	-0.90	-1.00
H12	0.01	1.79	-0.13
C13	0.67	-0.10	-0.85
H14	-2.42	-1.16	1.43
H15	2.32	0.92	0.01
O16	4.15	-0.81	-0.75
H17	0.38	-0.96	-1.44
C18	-0.40	0.46	1.99
C19	-1.74	-0.96	0.60
C20	-0.42	0.82	-0.40
H21	0.46	-0.22	2.00

SMILES: CN(C)[C@H](C=O)/C=C/C=O


atom	x (Å)	y (Å)	z (Å)
H1	1.44	-2.53	0.58
H2	0.08	-1.58	-1.84
C3	1.75	2.38	0.98
H4	2.32	-0.02	-1.42
H5	-0.81	0.28	1.92
C6	-2.92	-0.70	-0.54
C7	-1.14	-0.14	0.98
C8	-2.50	-0.17	0.67
O9	1.09	1.94	1.87
Cl10	2.34	4.06	1.05
O11	1.91	-1.84	0.10
H12	1.40	-0.34	1.44
H13	2.69	2.31	-0.98
Cl14	-4.60	-0.74	-0.92
C15	2.17	1.70	-0.25
C16	-2.00	-1.20	-1.45
C17	1.27	-0.60	0.39
C18	1.96	0.40	-0.48
C19	-0.65	-1.17	-1.14
C20	-0.21	-0.64	0.07
H21	-2.34	-1.62	-2.39
H22	-3.23	0.21	1.37

SMILES: O=C(Cl)/C=C\[C@H](O)c1ccc(Cl)cc1


atom	x (Å)	y (Å)	z (Å)
H1	1.61	4.21	0.68
H2	-1.31	0.33	-1.05
C3	-0.62	-2.99	-0.17
C4	1.61	1.28	-1.02
C5	-1.69	-3.58	0.74
C6	-0.87	-0.50	-0.53
S7	0.11	-0.08	0.87
H8	0.26	-2.73	0.42
H9	0.97	1.05	-1.86
H10	1.65	1.67	1.09
H11	-2.12	-1.81	1.87
C12	0.94	1.43	0.29
H13	1.31	3.93	-1.07
O14	-2.32	-4.56	0.41
H15	0.26	5.03	-0.13
H16	-2.77	-3.32	2.56
S17	-0.29	2.80	0.31
H18	3.58	1.65	-0.36
H19	3.38	1.30	-2.16
H20	-1.83	-1.93	-1.68
H21	-1.03	-2.93	2.66
O22	-1.16	2.63	-0.87
C23	-1.93	-2.87	2.04
C24	0.86	4.13	-0.10
H25	-0.36	-3.76	-0.90
C26	-1.14	-1.77	-0.86
C27	2.92	1.42	-1.19

SMILES: C=C[C@H](S/C=C\CC(C)=O)[S@@](C)=O